Conformers (computed, gas phase, atoms numbered as in the SMILES, hydrogens last, machine-learned potential, ±0.1 kcal/mol)

**CN(C)[C@H](NC1CCC1)C(=O)O**

{"conformer": "1", "shape": "C1-N2-C4-N5 -71°; N2-C4-N5-C6 133°; C4-N5-C6-C7 -64°; N2-C4-C10-O11 149°; C4-C10-O12-H28 10°; hydrogen bond O12-H···N2 1.96 Å", "energy_above_the_lowest_kcal_per_mol": 0.00}
{"conformer": "2", "shape": "C1-N2-C4-N5 -164°; N2-C4-N5-C6 154°; C4-N5-C6-C7 -175°; N2-C4-C10-O11 -77°; C4-C10-O12-H28 5°; hydrogen bond O12-H···N5 1.94 Å", "energy_above_the_lowest_kcal_per_mol": 0.04}
{"conformer": "3", "shape": "C1-N2-C4-N5 -71°; N2-C4-N5-C6 143°; C4-N5-C6-C7 -176°; N2-C4-C10-O11 147°; C4-C10-O12-H28 10°; hydrogen bond O12-H···N2 1.98 Å", "energy_above_the_lowest_kcal_per_mol": 0.17}
{"conformer": "4", "shape": "C1-N2-C4-N5 -72°; N2-C4-N5-C6 159°; C4-N5-C6-C7 71°; N2-C4-C10-O11 92°; C4-C10-O12-H28 177°", "energy_above_the_lowest_kcal_per_mol": 1.46}
{"conformer": "5", "shape": "C1-N2-C4-N5 -50°; N2-C4-N5-C6 168°; C4-N5-C6-C7 79°; N2-C4-C10-O11 -147°; C4-C10-O12-H28 -12°; hydrogen bond O12-H···N2 2.02 Å", "energy_above_the_lowest_kcal_per_mol": 1.67}

**C#CCC(=O)/C=C/CC(C)(C)C**

{"conformer": "1", "shape": "C2-C3-C4-O5 -117°; C3-C4-C6-C7 4°; C6-C7-C8-C9 115°; C7-C8-C9-C10 180°", "energy_above_the_lowest_kcal_per_mol": 0.00}
{"conformer": "2", "shape": "C2-C3-C4-O5 -129°; C3-C4-C6-C7 180°; C6-C7-C8-C9 -113°; C7-C8-C9-C10 -179°", "energy_above_the_lowest_kcal_per_mol": 0.62}
{"conformer": "3", "shape": "C2-C3-C4-O5 -131°; C3-C4-C6-C7 -180°; C6-C7-C8-C9 -109°; C7-C8-C9-C10 -56°", "energy_above_the_lowest_kcal_per_mol": 0.64}
{"conformer": "4", "shape": "C2-C3-C4-O5 -116°; C3-C4-C6-C7 2°; C6-C7-C8-C9 -115°; C7-C8-C9-C10 -60°", "energy_above_the_lowest_kcal_per_mol": 0.68}
{"conformer": "5", "shape": "C2-C3-C4-O5 -130°; C3-C4-C6-C7 178°; C6-C7-C8-C9 116°; C7-C8-C9-C10 -61°", "energy_above_the_lowest_kcal_per_mol": 0.72}

**C#CCC(=O)/C=C\CC(C)(C)C**

{"conformer": "1", "shape": "C2-C3-C4-O5 -129°; C3-C4-C6-C7 171°; C6-C7-C8-C9 104°; C7-C8-C9-C10 -65°", "energy_above_the_lowest_kcal_per_mol": 0.00}
{"conformer": "2", "shape": "C2-C3-C4-O5 -132°; C3-C4-C6-C7 -172°; C6-C7-C8-C9 -107°; C7-C8-C9-C10 64°", "energy_above_the_lowest_kcal_per_mol": 0.07}
{"conformer": "3", "shape": "C2-C3-C4-O5 1°; C3-C4-C6-C7 167°; C6-C7-C8-C9 107°; C7-C8-C9-C10 -63°", "energy_above_the_lowest_kcal_per_mol": 0.91}

**O=C(O)CC(O)(O)CC(=O)O**

{"conformer": "1", "shape": "O1-C2-O3-H12 0°; O1-C2-C4-C5 -39°; C2-C4-C5-O6 -61°; C4-C5-O6-H15 -172°; C4-C5-O7-H16 -53°; hydrogen bond O6-H···O10 1.97 Å; hydrogen bond O7-H···O1 1.97 Å", "energy_above_the_lowest_kcal_per_mol": 0.00}
{"conformer": "2", "shape": "O1-C2-O3-H12 -3°; O1-C2-C4-C5 129°; C2-C4-C5-O6 73°; C4-C5-O6-H15 -58°; C4-C5-O7-H16 -171°; hydrogen bond O7-H···O10 1.96 Å", "energy_above_the_lowest_kcal_per_mol": 1.77}
{"conformer": "3", "shape": "O1-C2-O3-H12 -1°; O1-C2-C4-C5 60°; C2-C4-C5-O6 55°; C4-C5-O6-H15 -167°; C4-C5-O7-H16 -75°; hydrogen bond O6-H···O10 1.89 Å", "energy_above_the_lowest_kcal_per_mol": 1.85}
{"conformer": "4", "shape": "O1-C2-O3-H12 2°; O1-C2-C4-C5 -119°; C2-C4-C5-O6 167°; C4-C5-O6-H15 -74°; C4-C5-O7-H16 -169°; hydrogen bond O7-H···O10 1.90 Å", "energy_above_the_lowest_kcal_per_mol": 3.20}
{"conformer": "5", "shape": "O1-C2-O3-H12 177°; O1-C2-C4-C5 -143°; C2-C4-C5-O6 55°; C4-C5-O6-H15 -180°; C4-C5-O7-H16 176°; hydrogen bond O3-H···O7 1.83 Å; hydrogen bond O6-H···O10 2.20 Å; hydrogen bond O7-H···O10 2.13 Å", "energy_above_the_lowest_kcal_per_mol": 4.23}